**Bond dissociation enthalpies, calculated (gas phase, 298.15 K, machine-learned potential, ±0.4 kcal/mol)**

**CSC1CO1**

| bond | radicals formed | bond dissociation enthalpy (kcal/mol) |
| --- | --- | --- |
| C-H | CSC1[CH]O1 + [H] | 103.4 |
| C-H | CS[C]1CO1 + [H] | 98.9 |
| C-H | [CH2]SC1CO1 + [H] | 95.1 |
| C-S | C[S] + [CH]1CO1 | 78.6 |
| C-S | [CH3] + [S]C1CO1 | 73.3 |

**C[Si](C)(C)C1CO1**

| bond | radicals formed | bond dissociation enthalpy (kcal/mol) |
| --- | --- | --- |
| C-H | C[Si](C)(C)C1[CH]O1 + [H] | 103.3 |
| C-H | [CH2][Si](C)(C)C1CO1 + [H] | 101.3 |
| C-H | C[Si](C)(C)[C]1CO1 + [H] | 96.4 |
| C-Si | C[Si](C)C + [CH]1CO1 | 93.3 |
| C-Si | [CH3] + C[Si](C)C1CO1 | 92.6 |

**ClCC1CO1**

| bond | radicals formed | bond dissociation enthalpy (kcal/mol) |
| --- | --- | --- |
| C-H | ClC[C]1CO1 + [H] | 104.6 |
| C-H | ClCC1[CH]O1 + [H] | 104.2 |
| C-H | Cl[CH]C1CO1 + [H] | 96.4 |
| C-C | [CH2]Cl + [CH]1CO1 | 94.1 |
| C-Cl | [Cl] + [CH2]C1CO1 | 81.5 |

**FC(F)C1CO1**

| bond | radicals formed | bond dissociation enthalpy (kcal/mol) |
| --- | --- | --- |
| C-F | [F] + F[CH]C1CO1 | 118.1 |
| C-H | FC(F)[C]1CO1 + [H] | 105.0 |
| C-H | FC(F)C1[CH]O1 + [H] | 104.5 |
| C-H | F[C](F)C1CO1 + [H] | 101.1 |
| C-C | F[CH]F + [CH]1CO1 | 98.8 |

**FC1CO1**

| bond | radicals formed | bond dissociation enthalpy (kcal/mol) |
| --- | --- | --- |
| C-F | [F] + [CH]1CO1 | 122.3 |
| C-H | F[C]1CO1 + [H] | 106.1 |
| C-H | FC1[CH]O1 + [H] | 104.4 |

**FCC1CO1**

| bond | radicals formed | bond dissociation enthalpy (kcal/mol) |
| --- | --- | --- |
| C-F | [F] + [CH2]C1CO1 | 108.6 |
| C-H | FC[C]1CO1 + [H] | 104.1 |
| C-H | FCC1[CH]O1 + [H] | 103.3 |
| C-H | F[CH]C1CO1 + [H] | 97.8 |
| C-C | [CH2]F + [CH]1CO1 | 96.4 |